## Bond dissociation enthalpies (computed, gas phase, 298.15 K, ±0.6 kcal/mol)

### O=C(Cc1ccccc1)OCBr

bond	radicals formed	bond dissociation enthalpy (kcal/mol)
C-H	O=C(Cc1[c]cccc1)OCBr + hydrogen atom, [H]	113.0
C-H	O=C(Cc1cc[c]cc1)OCBr + hydrogen atom, [H]	113.0
C-H	O=C(Cc1c[c]ccc1)OCBr + hydrogen atom, [H]	112.8
C-H	O=C(Cc1ccccc1)O[CH]Br + hydrogen atom, [H]	99.5
C-C	[CH2]C(=O)OCBr + phenyl radical, [c]1ccccc1	98.2
C-O	O=[C]Cc1ccccc1 + [O]CBr	96.4
C-O	[O]C(=O)Cc1ccccc1 + [CH2]Br	86.7
C-H	O=C([CH]c1ccccc1)OCBr + hydrogen atom, [H]	86.0
C-C	O=[C]OCBr + benzyl radical, [CH2]c1ccccc1	81.9
C-Br	[CH2]OC(=O)Cc1ccccc1 + bromine atom, [Br]	68.3

### O=C(Cc1ccccc1)OCC(F)(F)F

bond	radicals formed	bond dissociation enthalpy (kcal/mol)
C-F	O=C(Cc1ccccc1)OC[C](F)F + fluorine atom, [F]	126.9
C-H	O=C(Cc1[c]cccc1)OCC(F)(F)F + hydrogen atom, [H]	113.1
C-H	O=C(Cc1cc[c]cc1)OCC(F)(F)F + hydrogen atom, [H]	113.0
C-H	O=C(Cc1c[c]ccc1)OCC(F)(F)F + hydrogen atom, [H]	112.8
C-H	O=C(Cc1ccccc1)O[CH]C(F)(F)F + hydrogen atom, [H]	99.9
C-O	O=[C]Cc1ccccc1 + [O]CC(F)(F)F	99.9
C-C	[CH2]C(=O)OCC(F)(F)F + phenyl radical, [c]1ccccc1	98.7
C-C	[CH2]OC(=O)Cc1ccccc1 + F[C](F)F	96.6
C-O	[O]C(=O)Cc1ccccc1 + [CH2]C(F)(F)F	87.9
C-H	O=C([CH]c1ccccc1)OCC(F)(F)F + hydrogen atom, [H]	84.4
C-C	O=[C]OCC(F)(F)F + benzyl radical, [CH2]c1ccccc1	82.5

### O=C(Cc1ccccc1)OCC1CC1

bond	radicals formed	bond dissociation enthalpy (kcal/mol)
C-H	O=C(Cc1[c]cccc1)OCC1CC1 + hydrogen atom, [H]	112.9
C-H	O=C(Cc1cc[c]cc1)OCC1CC1 + hydrogen atom, [H]	112.9
C-H	O=C(Cc1c[c]ccc1)OCC1CC1 + hydrogen atom, [H]	112.2
C-H	O=C(Cc1ccccc1)OCC1[CH]C1 + hydrogen atom, [H]	109.0
C-H	O=C(Cc1ccccc1)OC[C]1CC1 + hydrogen atom, [H]	107.3
C-O	O=[C]Cc1ccccc1 + [O]CC1CC1	99.7
C-C	[CH2]OC(=O)Cc1ccccc1 + [CH]1CC1	98.9
C-C	[CH2]C(=O)OCC1CC1 + phenyl radical, [c]1ccccc1	98.3
C-H	O=C(Cc1ccccc1)O[CH]C1CC1 + hydrogen atom, [H]	95.8
C-O	[O]C(=O)Cc1ccccc1 + [CH2]C1CC1	86.9
C-H	O=C([CH]c1ccccc1)OCC1CC1 + hydrogen atom, [H]	84.3
C-C	O=[C]OCC1CC1 + benzyl radical, [CH2]c1ccccc1	80.1